# Bonds broken and formed, computed (gas phase, 298.15 K, bond dissociation enthalpies in kcal/mol, ±0.6 kcal/mol)

COc1ccc(COS(=O)(=O)OC)cc1 + methane, C -> COc1ccc(COS(C)(=O)=O)cc1 + methanol, CO
Broken: S-O in COc1ccc(COS(=O)(=O)OC)cc1 84.8, C-H in methane, C 104.7
Formed: S-C in COc1ccc(COS(C)(=O)=O)cc1 78.8, O-H in methanol, CO 104.7
ΔH = 189.5 - 183.5 = 6.0 kcal/mol